Geometry (computed, isolated molecules, Å, at the energy minimum)

COC(=O)c1ncccc1O[C@]12C[C@@H](NO)CC[C@H]1CCS2, C15H20N2O4S

Rotational constants (GHz): 0.340, 0.203, 0.188

42
COC(=O)c1ncccc1O[C@]12C[C@@H](NO)CC[C@H]1CCS2 C15H20N2O4S
C 0.5686 -3.1224 3.8337
O 1.4882 -2.5852 2.8766
C 1.0934 -1.4433 2.3156
O 0.0404 -0.9015 2.5496
C 2.1305 -0.8989 1.3797
N 3.3555 -0.7511 1.8802
C 4.2815 -0.1927 1.1006
C 4.0234 0.2153 -0.2011
C 2.7553 0.0330 -0.7341
C 1.7769 -0.5373 0.0740
O 0.5186 -0.8537 -0.3186
C -0.1781 -0.0685 -1.2867
C -0.1544 1.4122 -0.9223
C -0.8943 1.6936 0.3777
N -0.7353 3.1055 0.7238
O -1.5124 3.8913 -0.2064
C -2.3410 1.2248 0.2637
C -2.3805 -0.2689 -0.0404
C -1.5953 -0.6504 -1.2940
C -2.2101 -0.2583 -2.6280
C -1.2086 -0.7003 -3.6893
S 0.4450 -0.3396 -3.0054
H -0.3837 -3.3441 3.3588
H 0.4087 -2.4119 4.6402
H 1.0342 -4.0278 4.2043
H 5.2633 -0.0706 1.5368
H 4.8070 0.6592 -0.7978
H 2.5413 0.3220 -1.7525
H -0.6320 1.9642 -1.7310
H 0.8710 1.7748 -0.8548
H -0.4123 1.1524 1.1977
H -1.2180 3.2566 1.6045
H -0.8637 4.5180 -0.5315
H -2.8427 1.8025 -0.5143
H -2.8662 1.4198 1.2011
H -3.4114 -0.6105 -0.1521
H -1.9500 -0.8066 0.8062
H -1.4629 -1.7363 -1.3008
H -3.1734 -0.7480 -2.7741
H -2.3710 0.8191 -2.6827
H -1.2869 -1.7695 -3.8771
H -1.3183 -0.1668 -4.6297

COC(=O)c1ncnc(C(=O)NCc2oncc2[Si](C)(C)C)n1, C13H17N5O4Si

Rotational constants (GHz): 0.478, 0.111, 0.098

40
COC(=O)c1ncnc(C(=O)NCc2oncc2[Si](C)(C)C)n1 C13H17N5O4Si
C -5.6452 -4.1355 2.1975
O -4.9747 -2.8789 2.3712
C -4.2126 -2.5295 1.3421
O -4.0649 -3.1664 0.3347
C -3.5250 -1.2011 1.5775
N -3.8432 -0.4887 2.6529
C -3.1820 0.6655 2.7558
N -2.2668 1.1247 1.9064
C -2.0365 0.3202 0.8738
C -0.9949 0.7585 -0.1392
O -0.3568 1.7840 -0.0003
N -0.8733 -0.0906 -1.1787
C 0.1567 0.1185 -2.1774
C 1.4560 -0.4978 -1.7774
O 1.4988 -1.8388 -1.9132
N 2.7356 -2.2929 -1.4670
C 3.3736 -1.2177 -1.0916
C 2.6175 -0.0115 -1.2566
Si 3.1872 1.7136 -0.8083
C 5.0204 1.7598 -1.1702
C 2.3048 2.9959 -1.8332
C 2.8949 2.0130 1.0061
N -2.6359 -0.8487 0.6543
H -6.2185 -4.2832 3.1043
H -6.2959 -4.0939 1.3283
H -4.9175 -4.9310 2.0632
H -3.4111 1.2844 3.6126
H -1.3870 -0.9570 -1.1375
H -0.1809 -0.3162 -3.1159
H 0.2884 1.1886 -2.3075
H 4.3758 -1.3295 -0.7095
H 5.4307 2.7409 -0.9257
H 5.2243 1.5639 -2.2236
H 5.5660 1.0216 -0.5802
H 2.3589 2.7739 -2.9000
H 2.7697 3.9707 -1.6743
H 1.2593 3.0746 -1.5357
H 3.3050 2.9792 1.3058
H 1.8266 2.0136 1.2215
H 3.3727 1.2439 1.6148

COC(=O)c1ncnc(F)c1Cc1cccnc1, C12H10FN3O2

Rotational constants (GHz): 0.607, 0.381, 0.280

28
COC(=O)c1ncnc(F)c1Cc1cccnc1 C12H10FN3O2
C 3.0112 -0.5630 -1.2109
O 1.6183 -0.8945 -1.3414
C 0.8309 0.1383 -1.6053
O 1.1988 1.2768 -1.7558
C -0.6136 -0.2682 -1.6767
N -0.9189 -1.2289 -2.5539
C -2.2025 -1.5540 -2.6306
N -3.1977 -1.0354 -1.9069
C -2.8444 -0.1059 -1.0572
F -3.8242 0.4045 -0.3169
C -1.5511 0.3726 -0.8701
C -1.2005 1.4258 0.1500
C -0.3063 0.8690 1.2316
C -0.7364 -0.1545 2.0728
C 0.1365 -0.6544 3.0259
C 1.4184 -0.1192 3.1005
N 1.8520 0.8624 2.3087
C 0.9934 1.3396 1.4025
H 3.5156 -1.5082 -1.0532
H 3.1541 0.0977 -0.3594
H 3.3654 -0.0790 -2.1163
H -2.4731 -2.3198 -3.3432
H -0.6959 2.2522 -0.3481
H -2.1205 1.8089 0.5873
H -1.7388 -0.5542 1.9797
H -0.1626 -1.4456 3.6977
H 2.1280 -0.4947 3.8262
H 1.3637 2.1317 0.7631

COC(=O)c1ncnc2c1CC[C@H]2C(N)=O, C10H11N3O3

Rotational constants (GHz): 1.295, 0.304, 0.255

27
COC(=O)c1ncnc2c1CC[C@H]2C(N)=O C10H11N3O3
C 4.1520 -2.0280 -1.5691
O 3.3842 -0.9803 -0.9635
C 2.0708 -1.1276 -1.0884
O 1.5342 -2.0513 -1.6517
C 1.2948 -0.0163 -0.4482
N 1.9612 1.0786 -0.0515
C 1.2452 2.0571 0.4801
N -0.0818 2.0714 0.6780
C -0.7148 0.9686 0.3007
C -0.0769 -0.1264 -0.2881
C -1.0733 -1.1899 -0.6451
C -2.3238 -0.7824 0.1584
C -2.2012 0.7298 0.4013
C -2.8866 1.1863 1.6866
N -2.5421 2.4258 2.1116
O -3.7258 0.4962 2.2316
H 3.9050 -2.9847 -1.1167
H 3.9484 -2.0742 -2.6355
H 5.1872 -1.7688 -1.3842
H 1.7861 2.9410 0.7886
H -1.2539 -1.1642 -1.7216
H -0.7209 -2.1912 -0.4149
H -2.3309 -1.2814 1.1262
H -3.2508 -1.0426 -0.3437
H -2.6778 1.2947 -0.4078
H -1.6849 2.8376 1.7746
H -2.9234 2.7223 2.9923

COC(=O)c1ncnc2ccncc12, C9H7N3O2

Rotational constants (GHz): 1.349, 0.533, 0.393

21
COC(=O)c1ncnc2ccncc12 C9H7N3O2
C -1.3428 2.6187 2.6998
O -1.4294 1.4633 1.8537
C -0.2591 1.0279 1.4050
O 0.8063 1.5362 1.6521
C -0.4115 -0.1932 0.5368
N -1.3540 -1.0417 0.8741
C -1.4644 -2.1611 0.1118
N -0.7560 -2.4850 -0.9397
C 0.2110 -1.5973 -1.3016
C 1.0109 -1.8516 -2.4347
C 1.9689 -0.9355 -2.7744
N 2.2078 0.2148 -2.0862
C 1.4743 0.4591 -1.0262
C 0.4451 -0.4127 -0.5740
H -0.9152 3.4529 2.1504
H -2.3619 2.8328 2.9967
H -0.7228 2.4032 3.5654
H -2.2361 -2.8540 0.4188
H 0.8480 -2.7524 -3.0069
H 2.5986 -1.0931 -3.6391
H 1.6822 1.3687 -0.4818

COC(=O)c1ncnc2oncc12, C7H5N3O3

Rotational constants (GHz): 1.710, 0.601, 0.446

18
COC(=O)c1ncnc2oncc12 C7H5N3O3
C 2.2568 -2.3617 -1.1832
O 1.2522 -1.8362 -0.3033
C 0.8443 -0.6162 -0.6112
O 1.2494 0.0417 -1.5398
C -0.2054 -0.0906 0.3213
N -0.6301 -0.8318 1.3385
C -1.5735 -0.3073 2.1365
N -2.1585 0.8878 2.0437
C -1.7049 1.5867 1.0202
O -2.1403 2.8149 0.7193
N -1.4388 3.2463 -0.4295
C -0.6238 2.2936 -0.7775
C -0.7332 1.1797 0.1110
H 1.8741 -2.4119 -2.1987
H 3.1399 -1.7293 -1.1618
H 2.4795 -3.3512 -0.8035
H -1.8985 -0.9335 2.9551
H 0.0108 2.4189 -1.6371